Calculated conformers (isolated molecules, atoms numbered as in the SMILES, hydrogens last, ±0.004 eV):

CNS(=O)(=O)c1cccc(OC(C)=O)c1

conformer  shape                                                                            ΔE (eV)
1          C1-N2-S3-O4 -178°; N2-S3-C6-C7 -92°; C9-C10-O11-C12 123°; C10-O11-C12-C13 177°   0.000
2          C1-N2-S3-O4 51°; N2-S3-C6-C7 94°; C9-C10-O11-C12 -125°; C10-O11-C12-C13 -178°    0.014
3          C1-N2-S3-O4 51°; N2-S3-C6-C7 -85°; C9-C10-O11-C12 -58°; C10-O11-C12-C13 180°     0.048
4          C1-N2-S3-O4 177°; N2-S3-C6-C7 -93°; C9-C10-O11-C12 -59°; C10-O11-C12-C13 -180°   0.049
5          C1-N2-S3-O4 -163°; N2-S3-C6-C7 84°; C9-C10-O11-C12 -125°; C10-O11-C12-C13 -178°  0.053

CO/C(=C/C#N)C1CC1

conformer  shape                               ΔE (eV)
1          C1-O2-C3-C4 0°; O2-C3-C7-C8 144°    0.000
2          C1-O2-C3-C4 0°; O2-C3-C7-C8 111°    0.024
3          C1-O2-C3-C4 162°; O2-C3-C7-C8 -69°  0.136